**Calculated bond lengths and angles (isolated molecules, atoms numbered as in the SMILES, hydrogens last)**

CN(C)c1cccc(C(F)(F)F)c1:

bond,length (Å)
C1-N2,1.449
N2-C3,1.448
N2-C4,1.385
C4:C5,1.406
C5:C6,1.387
C6:C7,1.389
C7:C8,1.388
C8-C9,1.500
C9-F10,1.339
C9-F11,1.337
C9-F12,1.343
C8:C13,1.388
C13:C4,1.404
C1-H14,1.088
C1-H15,1.096
C1-H16,1.086
C3-H17,1.096
C3-H18,1.086
C3-H19,1.088
C5-H20,1.078
C6-H21,1.081
C7-H22,1.079
C13-H23,1.078

angle,value (degrees)
C1-N2-C3,116.1
C1-N2-C4,117.8
C3-N2-C4,117.8
N2-C4-C5,121.4
N2-C4-C13,121.0
C5-C4-C13,117.6
C4-C5-C6,120.9
C5-C6-C7,121.2
C6-C7-C8,118.0
C7-C8-C9,119.6
C7-C8-C13,121.8
C9-C8-C13,118.6
C8-C9-F10,112.2
C8-C9-F11,112.2

CC(=O)Nc1ccc(/N=C\Oc2cc3nc(Br)ccc3nn2)cc1:

bond,length (Å)
C1-C2,1.508
C2=O3,1.218
C2-N4,1.368
N4-C5,1.410
C5:C6,1.395
C6:C7,1.389
C7:C8,1.393
C8-N9,1.415
N9=C10,1.259
C10-O11,1.382
O11-C12,1.370
C12:C13,1.373
C13:C14,1.394
C14:N15,1.369
N15:C16,1.294
C16-Br17,1.894
C16:C18,1.423
C18:C19,1.361
C19:C20,1.418
C20:N21,1.354
N21:N22,1.305
C8:C23,1.393
C23:C24,1.387
C24:C5,1.393
N22:C12,1.344
C20:C14,1.412
C1-H25,1.087
C1-H26,1.088
C1-H27,1.089
N4-H28,1.004
C6-H29,1.077
C7-H30,1.081
C10-H31,1.081
C13-H32,1.079
C18-H33,1.078
C19-H34,1.080
C23-H35,1.081
C24-H36,1.083

angle,value (degrees)
C1-C2-O3,121.9
C1-C2-N4,114.7
O3-C2-N4,123.4
C2-N4-C5,126.6
N4-C5-C6,122.4
N4-C5-C24,118.1
C6-C5-C24,119.5
C5-C6-C7,119.8
C6-C7-C8,120.6
C7-C8-N9,120.7
C7-C8-C23,119.4
N9-C8-C23,119.9
C8-N9-C10,120.0
N9-C10-O11,127.8